# Electron affinities of radicals, calculated (isolated molecules, 298.15 K, from a machine-learned potential, ±0.02 eV)

radical                            anion                               electron affinity (eV)
[CH2]C(=O)c1cc(C(C)C)[nH]n1        [CH2-]C(=O)c1cc(C(C)C)[nH]n1        1.746
COc1cccc(C(=O)[N]C[N+](=O)[O-])c1  COc1cccc(C(=O)[N-]C[N+](=O)[O-])c1  3.696
C1CC2NCCC2[N]1                     C1CC2NCCC2[N-]1                     0.923